**Reaction thermochemistry, computed (gas phase, 298.15 K, from a machine-learned potential, ±4 kJ/mol)**

{"reaction": "CC(C)CC(=O)Nc1cccc(Br)c1 + C ⇌ CCC + CCC(=O)Nc1cccc(Br)c1", "reaction_enthalpy_kj_per_mol": 20.1}
{"reaction": "CC(C)CC(=O)Nc1cccc(Br)c1 + O ⇌ CC(C)CC(=O)O + Nc1cccc(Br)c1", "reaction_enthalpy_kj_per_mol": 6.2}
{"reaction": "CC(C)CC(=O)Nc1cccc(Br)c1 + ClCl ⇌ CC(C)C(Cl)C(=O)Nc1cccc(Br)c1 + Cl", "reaction_enthalpy_kj_per_mol": -126.0}
{"reaction": "CC(C)CC(=O)Nc1cccc(Br)c1 + C ⇌ CC + CCCC(=O)Nc1cccc(Br)c1", "reaction_enthalpy_kj_per_mol": 18.9}
{"reaction": "CC(C)CC(=O)Nc1cccc(Br)c1 + Cl ⇌ CC(C)CC(=O)Nc1cccc(Cl)c1 + Br", "reaction_enthalpy_kj_per_mol": 4.6}
{"reaction": "CC(C)CC(=O)Nc1cccc(Br)c1 + ClCl ⇌ CC(C)CC(=O)Nc1cc(Cl)cc(Br)c1 + Cl", "reaction_enthalpy_kj_per_mol": -119.3}
{"reaction": "CC(C)CC(=O)Nc1cccc(Br)c1 + ClCl ⇌ CC(C)(Cl)CC(=O)Nc1cccc(Br)c1 + Cl", "reaction_enthalpy_kj_per_mol": -138.9}
{"reaction": "CC(C)CC(=O)Nc1cccc(Br)c1 + O[N+](=O)[O-] ⇌ CC(C)CC(=O)Nc1cccc(Br)c1[N+](=O)[O-] + O", "reaction_enthalpy_kj_per_mol": -98.6}
{"reaction": "CC(C)CC(=O)Nc1cccc(C#N)c1 + O ⇌ CC(C)CC(=O)O + N#Cc1cccc(N)c1", "reaction_enthalpy_kj_per_mol": 5.3}
{"reaction": "CC(C)CC(=O)Nc1cccc(C#N)c1 + ClCl ⇌ CC(C)CC(=O)Nc1cccc(C#N)c1Cl + Cl", "reaction_enthalpy_kj_per_mol": -118.3}
{"reaction": "CC(C)CC(=O)Nc1cccc(C#N)c1 + O ⇌ CC(C)CC(=O)Nc1cccc(C(N)=O)c1", "reaction_enthalpy_kj_per_mol": -76.8}
{"reaction": "CC(C)CC(=O)Nc1cccc(C#N)c1 + O[N+](=O)[O-] ⇌ CC(C)CC(=O)Nc1cc(C#N)ccc1[N+](=O)[O-] + O", "reaction_enthalpy_kj_per_mol": -116.7}
{"reaction": "CC(C)CC(=O)Nc1cccc(C#N)c1 + ClCl ⇌ CC(C)(Cl)CC(=O)Nc1cccc(C#N)c1 + Cl", "reaction_enthalpy_kj_per_mol": -139.0}
{"reaction": "CC(C)CC(=O)Nc1cccc(C#N)c1 + ClCl ⇌ CC(C)CC(=O)Nc1cc(C#N)ccc1Cl + Cl", "reaction_enthalpy_kj_per_mol": -122.9}
{"reaction": "CC(C)CC(=O)Nc1cccc(C#N)c1 + O[N+](=O)[O-] ⇌ CC(C)CC(=O)Nc1ccc([N+](=O)[O-])c(C#N)c1 + O", "reaction_enthalpy_kj_per_mol": -101.6}
{"reaction": "CC(C)CC(=O)Nc1cccc(C#N)c1 + C ⇌ C#N + Cc1cccc(NC(=O)CC(C)C)c1", "reaction_enthalpy_kj_per_mol": 36.4}
{"reaction": "CC(C)CC(=O)Nc1cccc(C(F)(F)F)c1 + ClCl ⇌ CC(C)C(Cl)C(=O)Nc1cccc(C(F)(F)F)c1 + Cl", "reaction_enthalpy_kj_per_mol": -125.1}
{"reaction": "CC(C)CC(=O)Nc1cccc(C(F)(F)F)c1 + O[N+](=O)[O-] ⇌ CC(C)CC(=O)Nc1cc(C(F)(F)F)ccc1[N+](=O)[O-] + O", "reaction_enthalpy_kj_per_mol": -119.0}
{"reaction": "CC(C)CC(=O)Nc1cccc(C(F)(F)F)c1 + ClCl ⇌ CC(C)CC(=O)Nc1cc(C(F)(F)F)ccc1Cl + Cl", "reaction_enthalpy_kj_per_mol": -123.8}
{"reaction": "CC(C)CC(=O)Nc1cccc(C(F)(F)F)c1 + O ⇌ CC(C)CC(=O)O + Nc1cccc(C(F)(F)F)c1", "reaction_enthalpy_kj_per_mol": 6.2}
{"reaction": "CC(C)CC(=O)Nc1cccc(C(F)(F)F)c1 + C ⇌ CC(=O)Nc1cccc(C(F)(F)F)c1 + CC(C)C", "reaction_enthalpy_kj_per_mol": 13.3}
{"reaction": "CC(C)CC(=O)Nc1cccc(C(F)(F)F)c1 + O[N+](=O)[O-] ⇌ CC(C)CC(=O)Nc1ccc([N+](=O)[O-])c(C(F)(F)F)c1 + O", "reaction_enthalpy_kj_per_mol": -94.0}
{"reaction": "CC(C)CC(=O)Nc1cccc(C(F)(F)F)c1 + ClCl ⇌ CC(C)(Cl)CC(=O)Nc1cccc(C(F)(F)F)c1 + Cl", "reaction_enthalpy_kj_per_mol": -138.8}
{"reaction": "CC(C)CC(=O)Nc1cccc(C(F)(F)F)c1 + ClCl ⇌ CC(C)CC(=O)Nc1cccc(C(F)(F)F)c1Cl + Cl", "reaction_enthalpy_kj_per_mol": -112.6}
{"reaction": "CC(C)CC(=O)Nc1cccc(C(N)=O)c1 + O[N+](=O)[O-] ⇌ CC(C)CC(=O)Nc1cc(C(N)=O)ccc1[N+](=O)[O-] + O", "reaction_enthalpy_kj_per_mol": -124.6}
{"reaction": "CC(C)CC(=O)Nc1cccc(C(N)=O)c1 + ClCl ⇌ CC(C)(Cl)CC(=O)Nc1cccc(C(N)=O)c1 + Cl", "reaction_enthalpy_kj_per_mol": -139.2}
{"reaction": "CC(C)CC(=O)Nc1cccc(C(N)=O)c1 + O ⇌ CC(C)CC(=O)Nc1cccc(C(=O)O)c1 + N", "reaction_enthalpy_kj_per_mol": 1.4}
{"reaction": "CC(C)CC(=O)Nc1cccc(C(N)=O)c1 + ClCl ⇌ CC(C)CC(=O)Nc1cc(Cl)cc(C(N)=O)c1 + Cl", "reaction_enthalpy_kj_per_mol": -120.2}
{"reaction": "CC(C)CC(=O)Nc1cccc(C(N)=O)c1 + C ⇌ CCC(C)C + NC(=O)c1cccc(NC=O)c1", "reaction_enthalpy_kj_per_mol": 41.6}
{"reaction": "CC(C)CC(=O)Nc1cccc(C(N)=O)c1 + O[N+](=O)[O-] ⇌ CC(C)CC(=O)Nc1ccc([N+](=O)[O-])c(C(N)=O)c1 + O", "reaction_enthalpy_kj_per_mol": -102.3}
{"reaction": "CC(C)CC(=O)Nc1cccc(C(N)=O)c1 + ClCl ⇌ CC(C)CC(=O)Nc1ccc(Cl)c(C(N)=O)c1 + Cl", "reaction_enthalpy_kj_per_mol": -111.8}
{"reaction": "CC(C)CC(=O)Nc1cccc(C(N)=O)c1 + ClCl ⇌ CC(CCl)CC(=O)Nc1cccc(C(N)=O)c1 + Cl", "reaction_enthalpy_kj_per_mol": -124.6}